Computed deprotonation enthalpies (isolated molecules, 298.15 K, ±0.6 kcal/mol)

**COc1cccc(C(=O)CC=O)c1**

{"ion_formed": "COc1cccc(C(=O)[CH-]C=O)c1", "atom": "C", "deprotonation_enthalpy_kcal_per_mol": 333.6}

**COc1cccc(C(=O)CCN)c1**

{"ion_formed": "COc1cccc(C(=O)[CH-]CN)c1", "atom": "C", "deprotonation_enthalpy_kcal_per_mol": 356.0}
{"ion_formed": "COc1cccc(C(=O)CC[NH-])c1", "atom": "N", "deprotonation_enthalpy_kcal_per_mol": 381.3}

**COc1cccc(C(=O)CCO)c1**

{"ion_formed": "COc1cccc(C(=O)[CH-]CO)c1", "atom": "C", "deprotonation_enthalpy_kcal_per_mol": 352.2}
{"ion_formed": "COc1cccc(C(=O)CC[O-])c1", "atom": "O", "deprotonation_enthalpy_kcal_per_mol": 360.9}

**COc1cccc(C(=O)CF)c1**

{"ion_formed": "COc1cccc(C(=O)[CH-]F)c1", "atom": "C", "deprotonation_enthalpy_kcal_per_mol": 356.4}

**COc1cccc(C(=O)CNC(C)=O)c1**

{"ion_formed": "COc1cccc(C(=O)[CH-]NC(C)=O)c1", "atom": "C", "deprotonation_enthalpy_kcal_per_mol": 346.1}
{"ion_formed": "COc1cccc(C(=O)C[N-]C(C)=O)c1", "atom": "N", "deprotonation_enthalpy_kcal_per_mol": 350.7}
{"ion_formed": "[CH2-]C(=O)NCC(=O)c1cccc(OC)c1", "atom": "C", "deprotonation_enthalpy_kcal_per_mol": 368.6}

**COc1cccc(C(=O)CS(C)(=O)=O)c1**

{"ion_formed": "COc1cccc(C(=O)[CH-]S(C)(=O)=O)c1", "atom": "C", "deprotonation_enthalpy_kcal_per_mol": 335.4}
{"ion_formed": "[CH2-]S(=O)(=O)CC(=O)c1cccc(OC)c1", "atom": "C", "deprotonation_enthalpy_kcal_per_mol": 359.6}

**COc1cccc(C(=O)CSC)c1**

{"ion_formed": "COc1cccc(C(=O)[CH-]SC)c1", "atom": "C", "deprotonation_enthalpy_kcal_per_mol": 352.8}

**CS(=O)(=O)CC(=O)c1cccc(CO)c1**

{"ion_formed": "CS(=O)(=O)[CH-]C(=O)c1cccc(CO)c1", "atom": "C", "deprotonation_enthalpy_kcal_per_mol": 334.1}
{"ion_formed": "[CH2-]S(=O)(=O)CC(=O)c1cccc(CO)c1", "atom": "C", "deprotonation_enthalpy_kcal_per_mol": 355.9}
{"ion_formed": "CS(=O)(=O)CC(=O)c1cccc(C[O-])c1", "atom": "O", "deprotonation_enthalpy_kcal_per_mol": 359.0}